Isomers of C10H13NO2Si (computed, gas phase, 298.15 K, machine-learned potential, ±0.03 eV):

{"isomer": "C=CC[SiH2]Cc1ccc([N+](=O)[O-])cc1", "delta_h_relative_to_the_lowest_isomer_listed_ev": 2.265}
{"isomer": "N#Cc1ccc(COCOC[SiH3])cc1", "delta_h_relative_to_the_lowest_isomer_listed_ev": 0.733}
{"isomer": "COc1ccc(C[C@](O)([SiH3])C#N)cc1", "delta_h_relative_to_the_lowest_isomer_listed_ev": 0.466}
{"isomer": "N#Cc1ccc(C[C@H](O)[C@@H](O)[SiH3])cc1", "delta_h_relative_to_the_lowest_isomer_listed_ev": 0.000}